A relaxed molecule: computed positions (bohr); atoms in the order of the SMILES, hydrogens last

**COc1ccc(C[C@@](O)(C#N)OC(F)(F)F)cc1**

Bonds of each atom but hydrogen, with their lengths:
C1: O2 2.677, H19 2.061, H20 2.049, H21 2.061
O2: C1 2.677, C3 2.560
C3: O2 2.560, C4 2.642, C18 2.629
C4: C3 2.642, C5 2.609, H22 2.040
C5: C4 2.609, C6 2.647, H23 2.044
C6: C5 2.647, C7 2.838, C17 2.627
C7: C6 2.838, C8 2.900, H24 2.059, H25 2.057
C8: C7 2.900, O9 2.602, C10 2.800, O12 2.715
O9: C8 2.602, H26 1.828
C10: C8 2.800, N11 2.182
N11: C10 2.182
O12: C8 2.715, C13 2.562
C13: O12 2.562, F14 2.515, F15 2.507, F16 2.500
F14: C13 2.515
F15: C13 2.507
F16: C13 2.500
C17: C6 2.627, C18 2.638, H27 2.046
C18: C3 2.629, C17 2.638, H28 2.038

Angles: C1–O2–C3 117°, O2–C3–C4 116°, O2–C3–C18 124°, C4–C3–C18 120°, C3–C4–C5 120°, C4–C5–C6 121°, C5–C6–C7 121°, C5–C6–C17 118°, C7–C6–C17 120°, C6–C7–C8 111°, C7–C8–O9 113°, C7–C8–C10 110°, C7–C8–O12 105°, O9–C8–C10 107°, O9–C8–O12 113°, C10–C8–O12 109°, C8–C10–N11 175°, C8–O12–C13 119°, O12–C13–F14 112°, O12–C13–F15 113°, O12–C13–F16 107°, F14–C13–F15 108°, F14–C13–F16 108°, F15–C13–F16 109°, C6–C17–C18 122°, C3–C18–C17 119°

28
COc1ccc(C[C@@](O)(C#N)OC(F)(F)F)cc1
C -0.986 -4.537 7.546
O 0.603 -2.549 6.717
C -0.073 -1.341 4.563
C 1.517 0.629 3.806
C 0.992 1.980 1.637
C -1.132 1.414 0.162
C -1.672 2.819 -2.244
C -0.221 1.672 -4.478
O -0.540 -0.901 -4.703
C -1.104 2.836 -6.867
N -1.888 3.861 -8.627
O 2.366 2.374 -4.048
C 4.204 1.134 -5.331
F 4.699 -1.120 -4.332
F 3.649 0.796 -7.752
F 6.281 2.516 -5.165
C -2.698 -0.546 0.940
C -2.193 -1.934 3.126
H -2.889 -3.848 7.937
H -0.144 -5.245 9.275
H -1.071 -6.051 6.150
H 3.145 1.064 4.956
H 2.240 3.494 1.064
H -3.674 2.714 -2.713
H -1.146 4.803 -2.106
H -0.440 -1.609 -3.021
H -4.368 -0.997 -0.152
H -3.460 -3.434 3.673